Calculated bonds broken and formed (isolated molecules, 298.15 K, bond dissociation enthalpies in kJ/mol, ±2 kJ/mol)

CN(C)C=CCCc1ccccc1 + [H][H] -> C=CCCc1ccccc1 + CNC: ΔH -23 kJ/mol
  broken: C-N in CN(C)C=CCCc1ccccc1 400, H-H in [H][H] 435
  formed: C-H in C=CCCc1ccccc1 465, N-H in CNC 393